**Computed reaction thermochemistry (gas phase, 298.15 K, ±0.9 kcal/mol)**

reaction: type; reaction enthalpy (kcal/mol); ΔG (kcal/mol)
NC(C(=O)OC[N+](=O)[O-])c1ccccc1 + C (methane) → Cc1ccccc1 (toluene) + NCC(=O)OC[N+](=O)[O-]: exchange of groups with methane; 3.1; -0.8
NC(C(=O)OC[N+](=O)[O-])c1ccccc1 + ClCl (chlorine) → NC(C(=O)OC[N+](=O)[O-])c1cccc(Cl)c1 + Cl (hydrogen chloride): chlorination of the aromatic ring; -29.3; -28.5
NC(C(=O)OC[N+](=O)[O-])c1ccccc1 + 3 [H][H] (hydrogen) → NCOC(=O)C(N)c1ccccc1 + 2 O (water): reduction of the nitro group with hydrogen; -112.4; -109.2
NC(C(=O)OC[N+](=O)[O-])c1ccccc1 + ClCl (chlorine) → NC(C(=O)OC(Cl)[N+](=O)[O-])c1ccccc1 + Cl (hydrogen chloride): chlorination of a saturated carbon; -22.9; -22.1
NC(C(=O)OCc1ccccc1)C(F)(F)F + ClCl (chlorine) → NC(C(=O)OC(Cl)c1ccccc1)C(F)(F)F + Cl (hydrogen chloride): chlorination of a saturated carbon; -28.3; -27.8
NC(C(=O)OCc1ccccc1)C(F)(F)F + ClCl (chlorine) → NC(C(=O)OCc1ccccc1Cl)C(F)(F)F + Cl (hydrogen chloride): chlorination of the aromatic ring; -28.7; -28.0
NC(C(=O)OCc1ccccc1)C(F)(F)F + O (water) → NC(C(=O)O)C(F)(F)F + OCc1ccccc1 (benzyl alcohol): hydrolysis of the C(=O)-O bond; 5.3; 2.6
NC(C(=O)OCc1ccccc1)C(F)(F)F + O[N+](=O)[O-] (nitric acid) → NC(C(=O)OCc1ccc([N+](=O)[O-])cc1)C(F)(F)F + O (water): nitration of the aromatic ring with nitric acid; -29.6; -28.0
NC(C(=O)OCc1ccccc1)C1CC1 + O[N+](=O)[O-] (nitric acid) → NC(C(=O)OCc1ccc([N+](=O)[O-])cc1)C1CC1 + O (water): nitration of the aromatic ring with nitric acid; -30.3; -28.8
NC(C(=O)OCc1ccccc1)C1CC1 + [H][H] (hydrogen) → CCCC(N)C(=O)OCc1ccccc1: opening of the three-membered ring with hydrogen; -36.1; -28.5
NC(C(=O)OCc1ccccc1)C1CC1 + O (water) → NC(C(=O)O)C1CC1 + OCc1ccccc1 (benzyl alcohol): hydrolysis of the C(=O)-O bond; 4.8; 2.4
NC(C(=O)OCc1ccccc1)C1CC1 + [H][H] (hydrogen) → CC(C)C(N)C(=O)OCc1ccccc1: opening of the three-membered ring with hydrogen; -38.1; -30.0
NC(C(=O)OCc1ccccc1)[N+](=O)[O-] + O[N+](=O)[O-] (nitric acid) → NC(C(=O)OCc1ccccc1[N+](=O)[O-])[N+](=O)[O-] + O (water): nitration of the aromatic ring with nitric acid; -27.9; -25.8
NC(C(=O)OCc1ccccc1)[N+](=O)[O-] + ClCl (chlorine) → NC(Cl)(C(=O)OCc1ccccc1)[N+](=O)[O-] + Cl (hydrogen chloride): chlorination of a saturated carbon; -23.7; -22.7
NC(C(=O)OCc1ccccc1)[N+](=O)[O-] + O[N+](=O)[O-] (nitric acid) → NC(C(=O)OCc1ccc([N+](=O)[O-])cc1)[N+](=O)[O-] + O (water): nitration of the aromatic ring with nitric acid; -29.1; -27.8
NC(C(=O)OCc1ccccc1)[N+](=O)[O-] + 3 [H][H] (hydrogen) → NC(N)C(=O)OCc1ccccc1 + 2 O (water): reduction of the nitro group with hydrogen; -107.0; -103.8